## Conformers (calculated, isolated molecules, atoms numbered as in the SMILES, hydrogens last, ±0.1 kcal/mol)

### C/C=C/C(=O)OCBr

conformer: shape | energy above the lowest (kcal/mol)
- 1: C2-C3-C4-O5 0°; C3-C4-O6-C7 178°; C4-O6-C7-Br8 -86° | 0.00
- 2: C2-C3-C4-O5 0°; C3-C4-O6-C7 -180°; C4-O6-C7-Br8 180° | 1.98
- 3: C2-C3-C4-O5 -180°; C3-C4-O6-C7 -180°; C4-O6-C7-Br8 180° | 2.32

### C/C=C\C(=O)OCC(C)=O

- 1: C2-C3-C4-O5 1°; C3-C4-O6-C7 -175°; C4-O6-C7-C8 71°; O6-C7-C8-C9 -171° | 0.00
- 2: C2-C3-C4-O5 -1°; C3-C4-O6-C7 177°; C4-O6-C7-C8 79°; O6-C7-C8-C9 5° | 0.01
- 3: C2-C3-C4-O5 -3°; C3-C4-O6-C7 179°; C4-O6-C7-C8 165°; O6-C7-C8-C9 -22° | 0.95
- 4: C2-C3-C4-O5 151°; C3-C4-O6-C7 173°; C4-O6-C7-C8 -72°; O6-C7-C8-C9 169° | 1.13

### C/C=C\C(=O)OCC(C)C

- 1: C2-C3-C4-O5 3°; C3-C4-O6-C7 180°; C4-O6-C7-C8 -82°; O6-C7-C8-C9 -58° | 0.00
- 2: C2-C3-C4-O5 3°; C3-C4-O6-C7 -180°; C4-O6-C7-C8 -179°; O6-C7-C8-C9 175° | 0.04
- 3: C2-C3-C4-O5 -1°; C3-C4-O6-C7 180°; C4-O6-C7-C8 178°; O6-C7-C8-C9 -63° | 0.32
- 4: C2-C3-C4-O5 -4°; C3-C4-O6-C7 -179°; C4-O6-C7-C8 104°; O6-C7-C8-C9 -62° | 0.46

### C/C=C/C(=O)OCC1CC1

- 1: C2-C3-C4-O5 -1°; C3-C4-O6-C7 179°; C4-O6-C7-C8 -95°; O6-C7-C8-C9 85° | 0.00
- 2: C2-C3-C4-O5 2°; C3-C4-O6-C7 -180°; C4-O6-C7-C8 79°; O6-C7-C8-C9 77° | 0.07
- 3: C2-C3-C4-O5 0°; C3-C4-O6-C7 -179°; C4-O6-C7-C8 180°; O6-C7-C8-C9 82° | 0.22
- 4: C2-C3-C4-O5 176°; C3-C4-O6-C7 177°; C4-O6-C7-C8 -94°; O6-C7-C8-C9 85° | 0.59
- 5: C2-C3-C4-O5 179°; C3-C4-O6-C7 -179°; C4-O6-C7-C8 180°; O6-C7-C8-C9 152° | 0.74

### C/C=C\C(=O)OCC1CC1

- 1: C2-C3-C4-O5 2°; C3-C4-O6-C7 179°; C4-O6-C7-C8 -93°; O6-C7-C8-C9 86° | 0.00
- 2: C2-C3-C4-O5 -1°; C3-C4-O6-C7 -180°; C4-O6-C7-C8 77°; O6-C7-C8-C9 76° | 0.02
- 3: C2-C3-C4-O5 3°; C3-C4-O6-C7 -179°; C4-O6-C7-C8 78°; O6-C7-C8-C9 77° | 0.03

### C/C=C/C(=O)OC[C@@H]1CO1

- 1: C2-C3-C4-O5 1°; C3-C4-O6-C7 180°; C4-O6-C7-C8 80°; O6-C7-C8-C9 147° | 0.00
- 2: C2-C3-C4-O5 0°; C3-C4-O6-C7 -180°; C4-O6-C7-C8 86°; O6-C7-C8-C9 -102° | 0.01
- 3: C2-C3-C4-O5 0°; C3-C4-O6-C7 -180°; C4-O6-C7-C8 179°; O6-C7-C8-C9 152° | 0.22
- 4: C2-C3-C4-O5 1°; C3-C4-O6-C7 -179°; C4-O6-C7-C8 -77°; O6-C7-C8-C9 -84° | 0.33
- 5: C2-C3-C4-O5 -176°; C3-C4-O6-C7 -179°; C4-O6-C7-C8 81°; O6-C7-C8-C9 147° | 0.47